Heats of reaction, calculated (isolated molecules, 298.15 K, ±3 kJ/mol)

reaction	ΔH (kJ/mol)
CCC(N)=O + COC(O)CN → COC(O)(CN)CC(N)=O + methane (C)	-36.1
methylamine (CN) + COC(C)(O)CN(C)C → COC(O)(CN)CN(C)C + methane (C)	-21.5
COC(O)(CN)Cc1ccc(Cl)o1 + hydrogen chloride (Cl) → COC(O)(CN)Cc1ccco1 + chlorine (ClCl)	112.6
COC(=CNC(C)=O)C(=O)O + water (O) → COC(O)(CNC(C)=O)C(=O)O	-52.4
CC(=O)NCC(O)(OCCl)C(F)F + hydrogen chloride (Cl) → COC(O)(CNC(C)=O)C(F)F + chlorine (ClCl)	134.7
COC(O)(CS)C(O)Cl + hydrogen chloride (Cl) → COC(O)(CO)CS + chlorine (ClCl)	127.0
COC(C)(O)CO + 2-methylfuran (Cc1ccco1) → COC(O)(CO)Cc1ccco1 + methane (C)	-7.1
ethanol (CCO) + COC(O)P(C)C → COC(O)(CO)P(C)C + methane (C)	-26.8
COC(COC(C)=O)=C1CCC1 + water (O) → COC(O)(COC(C)=O)C1CCC1	-81.9
COC(C)(O)[Si](C)(C)C + COC(F)(F)F → COC(O)(COC(F)(F)F)[Si](C)(C)C + methane (C)	-18.4
COC(=CS(C)(=O)=O)OC + water (O) → COC(O)(CS(C)(=O)=O)OC	-92.2
CCS(C)(=O)=O + COC(O)[Si](C)(C)C → COC(O)(CS(C)(=O)=O)[Si](C)(C)C + methane (C)	-20.6